Computed positions (Å), relaxed molecules. Atoms in no particular order

H1: at (-0.665, 2.202, -0.475)
H2: at (-3.120, -2.318, -0.022)
C3: at (0.589, 0.453, -0.195)
C4: at (-1.458, -1.129, 0.493)
C5: at (-0.534, -0.416, 0.185)
H6: at (0.009, 0.547, -2.284)
C7: at (0.220, 1.912, 0.090)
H8: at (-3.276, -1.461, 1.510)
C9: at (-2.578, -1.990, 0.863)
H10: at (-2.229, -2.875, 1.392)
H11: at (1.637, 0.176, 1.685)
H12: at (1.713, 0.923, -1.981)
H13: at (2.664, 0.718, 0.348)
H14: at (2.113, -0.963, 0.422)
C15: at (1.829, 0.070, 0.618)
H16: at (0.014, 2.057, 1.149)
C17: at (0.881, 0.281, -1.688)
H18: at (1.145, -0.752, -1.911)
H19: at (1.045, 2.566, -0.197)

Bonds of each atom but hydrogen, with their lengths:
C3: C5 1.470, C7 1.532, C15 1.531, C17 1.531
C4: C5 1.207, C9 1.460
C5: C3 1.470, C4 1.207
C7: H1 1.089, C3 1.532, H16 1.089, H19 1.091
C9: H2 1.088, C4 1.460, H8 1.089, H10 1.089
C15: C3 1.531, H11 1.089, H13 1.091, H14 1.089
C17: C3 1.531, H6 1.089, H12 1.091, H18 1.089

Triple bond: C4#C5

SMILES: CC#CC(C)(C)C

Atoms in the order of the SMILES: C9, C4, C5, C3, C7, C15, C17


F1: at (0.692, -1.039, 2.639)
C2: at (-0.457, -0.623, 2.104)
N3: at (-0.676, 0.575, -2.014)
H4: at (0.163, -1.374, -0.404)
H5: at (-0.688, 1.286, -2.732)
H6: at (-1.214, 0.551, 0.505)
F7: at (-1.138, 0.012, 3.055)
C8: at (0.599, -0.400, -0.174)
H9: at (1.010, 1.448, -1.174)
H10: at (1.395, 0.014, -2.117)
H11: at (-0.950, -0.291, -2.460)
C12: at (-0.238, 0.263, 0.893)
H13: at (1.601, -0.569, 0.221)
F14: at (0.402, 1.404, 1.339)
C15: at (0.659, 0.450, -1.434)
F16: at (-1.160, -1.707, 1.752)

Bonds of each atom but hydrogen, with their lengths:
F1: C2 1.334
C2: F1 1.334, F7 1.331, C12 1.516, F16 1.339
N3: H5 1.011, H11 1.012, C15 1.461
F7: C2 1.331
C8: H4 1.092, C12 1.510, H13 1.090, C15 1.521
C12: C2 1.516, H6 1.089, C8 1.510, F14 1.382
F14: C12 1.382
C15: N3 1.461, C8 1.521, H9 1.089, H10 1.095
F16: C2 1.339

C12 [C@H]: H6, F14, C2 anticlockwise seen from C8

SMILES: NCC[C@H](F)C(F)(F)F

Atoms in the order of the SMILES: N3, C15, C8, C12, F14, C2, F16, F1, F7